Conformers, computed (isolated molecules, atoms numbered as in the SMILES, hydrogens last, machine-learned potential, ±0.1 kcal/mol)

Cc1[nH]nc(C(=O)c2n[nH]c(/C=N/O)n2)c1B(O)O:

| conformer | shape | energy above the lowest (kcal/mol) |
| --- | --- | --- |
| 1 | N4-C5-C6-O7 -165°; C5-C6-C8-N9 40°; N10-C11-C12-N13 0°; C12-N13-O14-H26 -180°; C5-C16-B17-O18 -7°; hydrogen bond O18-H···O7 1.77 Å | 0.00 |
| 2 | N4-C5-C6-O7 167°; C5-C6-C8-N9 137°; N10-C11-C12-N13 0°; C12-N13-O14-H26 -180°; C5-C16-B17-O18 6°; hydrogen bond O18-H···O7 1.77 Å | 0.20 |
| 3 | N4-C5-C6-O7 26°; C5-C6-C8-N9 25°; N10-C11-C12-N13 1°; C12-N13-O14-H26 180°; C5-C16-B17-O18 53° | 10.18 |
| 4 | N4-C5-C6-O7 47°; C5-C6-C8-N9 -167°; N10-C11-C12-N13 1°; C12-N13-O14-H26 179°; C5-C16-B17-O18 -170° | 11.64 |

Cc1[nH]nc(C=O)c1N(C)C:

| conformer | shape | energy above the lowest (kcal/mol) |
| --- | --- | --- |
| 1 | N4-C5-C6-O7 179°; C5-C8-N9-C10 -63° | 0.00 |
| 2 | N4-C5-C6-O7 -1°; C5-C8-N9-C10 65° | 5.50 |
| 3 | N4-C5-C6-O7 6°; C5-C8-N9-C10 84° | 5.84 |

Cc1[nH]nc(F)c1CN:

| conformer | shape | energy above the lowest (kcal/mol) |
| --- | --- | --- |
| 1 | C5-C7-C8-N9 121°; C7-C8-N9-H16 -179° | 0.00 |
| 2 | C5-C7-C8-N9 70°; C7-C8-N9-H16 -62° | 0.41 |
| 3 | C5-C7-C8-N9 81°; C7-C8-N9-H16 179° | 1.54 |